## Conformers of CO[C@]1(C#N)CC[C@H](C(F)(F)F)O1, computed (isolated molecules, atoms numbered as in the SMILES, hydrogens last, ±0.1 kcal/mol)

conformer: shape | relative energy (kcal/mol)
1: C1-O2-C3-C4 -61°; C7-C8-C9-F10 -179° | 0.00
2: C1-O2-C3-C4 -59°; C7-C8-C9-F10 -174° | 1.39
3: C1-O2-C3-C4 -174°; C7-C8-C9-F10 -173° | 3.98
4: C1-O2-C3-C4 50°; C7-C8-C9-F10 -178° | 4.58
5: C1-O2-C3-C4 60°; C7-C8-C9-F10 -174° | 5.15